# Computed conformers (gas phase, atoms numbered as in the SMILES, hydrogens last, ±0.4 kJ/mol)

## COC(=O)S[C@H]1CCCS1

conformer: shape | relative energy (kJ/mol)
1: C1-O2-C3-O4 1°; O2-C3-S5-C6 180°; C3-S5-C6-C7 77° | 0.00
2: C1-O2-C3-O4 0°; O2-C3-S5-C6 179°; C3-S5-C6-C7 79° | 5.21
3: C1-O2-C3-O4 -1°; O2-C3-S5-C6 176°; C3-S5-C6-C7 175° | 5.89
4: C1-O2-C3-O4 -1°; O2-C3-S5-C6 2°; C3-S5-C6-C7 77° | 9.27
5: C1-O2-C3-O4 180°; O2-C3-S5-C6 179°; C3-S5-C6-C7 77° | 17.60

## COC(=O)S[C@H]1NC[C@](Br)([C@](O)(F)c2cccnn2)CS1

1: C1-O2-C3-O4 0°; O2-C3-S5-C6 -173°; C3-S5-C6-N7 83°; C8-C9-C11-O12 -65°; C9-C11-O12-H29 120°; S5 on C6 equatorial; Br10 on C9 axial; C11 on C9 equatorial; hydrogen bond O12-H···N19 1.94 Å | 0.00
2: C1-O2-C3-O4 -1°; O2-C3-S5-C6 175°; C3-S5-C6-N7 69°; C8-C9-C11-O12 -179°; C9-C11-O12-H29 119°; hydrogen bond N7-H···O4 2.28 Å; hydrogen bond O12-H···N19 2.00 Å | 10.74
3: C1-O2-C3-O4 1°; O2-C3-S5-C6 -173°; C3-S5-C6-N7 -65°; C8-C9-C11-O12 -73°; C9-C11-O12-H29 118°; hydrogen bond N7-H···O4 2.23 Å; hydrogen bond O12-H···N19 1.97 Å | 19.05
4: C1-O2-C3-O4 2°; O2-C3-S5-C6 -173°; C3-S5-C6-N7 -64°; C8-C9-C11-O12 166°; C9-C11-O12-H29 118°; hydrogen bond N7-H···O4 2.24 Å; hydrogen bond O12-H···N19 1.98 Å | 19.48
5: C1-O2-C3-O4 0°; O2-C3-S5-C6 -5°; C3-S5-C6-N7 72°; C8-C9-C11-O12 179°; C9-C11-O12-H29 -52° | 19.69